**Reaction enthalpies from bond strengths, calculated (isolated molecules, 298.15 K, bond dissociation enthalpies in kcal/mol, ±0.5 kcal/mol)**

CC(=O)c1coc(C2CC2)n1 + hydrogen, [H][H] → c1coc(C2CC2)n1 + acetaldehyde, CC=O; broken C-C in CC(=O)c1coc(C2CC2)n1 105.2, H-H in hydrogen, [H][H] 104.1; formed C-H in c1coc(C2CC2)n1 118.8, C-H in acetaldehyde, CC=O 89.1; ΔH 209.3 - 207.9 = 1.4 kcal/mol

CC(=O)c1coc(Cl)n1 + water, O → CC(=O)c1coc(O)n1 + hydrogen chloride, Cl; broken C-Cl in CC(=O)c1coc(Cl)n1 99.5, O-H in water, O 118.6; formed C-O in CC(=O)c1coc(O)n1 122.0, Cl-H in hydrogen chloride, Cl 103.0; ΔH 218.1 - 225.0 = -6.9 kcal/mol